Conformers (calculated, isolated molecules, atoms numbered as in the SMILES, hydrogens last, from a machine-learned potential, ±0.1 kcal/mol):

**NN1C[C@H](F)CC1=O**

conformer: shape; energy above the lowest (kcal/mol)
- 1: H9-N1-N2-C3 108°; 0.00
- 2: H9-N1-N2-C3 128°; 1.13

**COc1ccc(C[C@H](N=O)S(C)(=O)=O)cc1**

conformer: shape | energy above the lowest (kcal/mol)
- 1: C1-O2-C3-C4 0°; C5-C6-C7-C8 98°; C6-C7-C8-N9 -75°; C7-C8-N9-O10 112°; C7-C8-S11-C12 61° | 0.00
- 2: C1-O2-C3-C4 180°; C5-C6-C7-C8 -75°; C6-C7-C8-N9 66°; C7-C8-N9-O10 104°; C7-C8-S11-C12 77° | 0.13
- 3: C1-O2-C3-C4 0°; C5-C6-C7-C8 93°; C6-C7-C8-N9 -70°; C7-C8-N9-O10 123°; C7-C8-S11-C12 173° | 0.17
- 4: C1-O2-C3-C4 -180°; C5-C6-C7-C8 104°; C6-C7-C8-N9 72°; C7-C8-N9-O10 -129°; C7-C8-S11-C12 78° | 1.25
- 5: C1-O2-C3-C4 179°; C5-C6-C7-C8 -79°; C6-C7-C8-N9 -74°; C7-C8-N9-O10 -19°; C7-C8-S11-C12 64° | 1.46

**CN1CCN(Br)CC1**

- 1: C1 on N2 equatorial; Br6 on N5 axial | 0.00
- 2: C1 on N2 axial; Br6 on N5 axial | 3.71

**O=C[C@H](F)/C=C/Cl**

- 1: O1-C2-C3-F4 -165°; C2-C3-C5-C6 118° | 0.00
- 2: O1-C2-C3-F4 -169°; C2-C3-C5-C6 -20° | 1.17
- 3: O1-C2-C3-F4 1°; C2-C3-C5-C6 118° | 2.00